## Conformers of CC(=O)CSc1cn[nH]c1C(=O)[Si](C)(C)C (calculated, gas phase, atoms numbered as in the SMILES, hydrogens last, ±0.4 kJ/mol)

conformer: shape | ΔE (kJ/mol)
1: C1-C2-C4-S5 88°; C2-C4-S5-C6 -80°; C4-S5-C6-C7 -62°; N9-C10-C11-O12 7°; C10-C11-Si13-C14 53° | 0.0
2: C1-C2-C4-S5 101°; C2-C4-S5-C6 -68°; C4-S5-C6-C7 -66°; N9-C10-C11-O12 12°; C10-C11-Si13-C14 162° | 0.3
3: C1-C2-C4-S5 172°; C2-C4-S5-C6 175°; C4-S5-C6-C7 85°; N9-C10-C11-O12 -6°; C10-C11-Si13-C14 67° | 1.7
4: C1-C2-C4-S5 76°; C2-C4-S5-C6 71°; C4-S5-C6-C7 98°; N9-C10-C11-O12 156°; C10-C11-Si13-C14 -161° | 2.5
5: C1-C2-C4-S5 -67°; C2-C4-S5-C6 -46°; C4-S5-C6-C7 133°; N9-C10-C11-O12 162°; C10-C11-Si13-C14 -47° | 3.9